## Enthalpies of isomers of C2H4O3, calculated (gas phase, 298.15 K, ±0.011 eV)

isomer: relative enthalpy (eV)
O=C(O)CO: 0.000
O=CCOO: 3.565